Calculated isomers (gas phase, 298.15 K, ±0.3 kcal/mol):

C3H4BNO2S

isomer: relative enthalpy (kcal/mol)
- OB(O)c1cscn1: 0.0
- OB(O)c1cncs1: 1.2
- OB(O)c1ccsn1: 2.5
- OB(O)c1ccns1: 5.5
- OB(O)c1cnsc1: 6.0
- N#CCC(=S)B(O)O: 22.0

C12H12F3NO2

- Nc1ccc([C@H]2CC[C@H](OC(F)(F)F)C2=O)cc1: 0.0
- Nc1ccc([C@H]2CC[C@@H](OC(F)(F)F)C2=O)cc1: 0.8